Bond dissociation enthalpies (computed, isolated molecules, 298.15 K, from a machine-learned potential, ±0.5 kcal/mol)

CN(C)c1ccc(F)nn1:

bond	radicals formed	bond dissociation enthalpy (kcal/mol)
C-N	[CH3] (methyl radical) + C[N]c1ccc(F)nn1	74.5
C-H	[CH2]N(C)c1ccc(F)nn1 + [H] (hydrogen atom)	90.7
C-N	C[N]C + Fc1cc[c]nn1	97.5
C-H	CN(C)c1[c]cc(F)nn1 + [H] (hydrogen atom)	109.5
C-H	CN(C)c1c[c]c(F)nn1 + [H] (hydrogen atom)	112.6
C-F	CN(C)c1cc[c]nn1 + [F] (fluorine atom)	125.3

CN(C)c1ccc(N(C)C)nn1:

bond	radicals formed	bond dissociation enthalpy (kcal/mol)
C-N	[CH3] (methyl radical) + C[N]c1ccc(N(C)C)nn1	69.5
C-H	[CH2]N(C)c1ccc(N(C)C)nn1 + [H] (hydrogen atom)	90.1
C-N	C[N]C + CN(C)c1cc[c]nn1	95.2
C-H	CN(C)c1[c]cc(N(C)C)nn1 + [H] (hydrogen atom)	108.6

CN(C)c1ccc(N)nn1:

bond	radicals formed	bond dissociation enthalpy (kcal/mol)
C-N	[CH3] (methyl radical) + C[N]c1ccc(N)nn1	70.5
N-H	CN(C)c1ccc([NH])nn1 + [H] (hydrogen atom)	89.7
C-H	[CH2]N(C)c1ccc(N)nn1 + [H] (hydrogen atom)	90.2
C-N	C[N]C + Nc1cc[c]nn1	95.2
C-N	CN(C)c1cc[c]nn1 + [NH2] (amino radical)	104.3
C-H	CN(C)c1[c]cc(N)nn1 + [H] (hydrogen atom)	108.8
C-H	CN(C)c1c[c]c(N)nn1 + [H] (hydrogen atom)	110.3

CN(C)c1ccc(O)nn1:

bond	radicals formed	bond dissociation enthalpy (kcal/mol)
C-N	[CH3] (methyl radical) + C[N]c1ccc(O)nn1	72.5
O-H	CN(C)c1ccc([O])nn1 + [H] (hydrogen atom)	89.3
C-H	[CH2]N(C)c1ccc(O)nn1 + [H] (hydrogen atom)	91.3
C-N	C[N]C + Oc1cc[c]nn1	96.2
C-H	CN(C)c1[c]cc(O)nn1 + [H] (hydrogen atom)	109.5
C-H	CN(C)c1c[c]c(O)nn1 + [H] (hydrogen atom)	112.6
C-O	CN(C)c1cc[c]nn1 + [OH] (hydroxyl radical)	114.5

CN(C)c1ccc(S)nn1:

bond	radicals formed	bond dissociation enthalpy (kcal/mol)
C-N	[CH3] (methyl radical) + C[N]c1ccc(S)nn1	73.3
S-H	CN(C)c1ccc([S])nn1 + [H] (hydrogen atom)	82.1
C-S	CN(C)c1cc[c]nn1 + [SH] (sulfanyl radical)	86.1
C-H	[CH2]N(C)c1ccc(S)nn1 + [H] (hydrogen atom)	90.5
C-N	C[N]C + Sc1cc[c]nn1	97.0
C-H	CN(C)c1[c]cc(S)nn1 + [H] (hydrogen atom)	109.1
C-H	CN(C)c1c[c]c(S)nn1 + [H] (hydrogen atom)	111.2

CN(C)c1cccnn1:

bond	radicals formed	bond dissociation enthalpy (kcal/mol)
C-N	[CH3] (methyl radical) + C[N]c1cccnn1	75.2
C-H	[CH2]N(C)c1cccnn1 + [H] (hydrogen atom)	90.6
C-N	C[N]C + [c]1cccnn1	97.1
C-H	CN(C)c1[c]ccnn1 + [H] (hydrogen atom)	108.8
C-H	CN(C)c1cc[c]nn1 + [H] (hydrogen atom)	109.6
C-H	CN(C)c1c[c]cnn1 + [H] (hydrogen atom)	110.9

COC(=O)c1ccc(C(=O)OC)nn1:

bond	radicals formed	bond dissociation enthalpy (kcal/mol)
C-O	[CH3] (methyl radical) + COC(=O)c1ccc(C([O])=O)nn1	89.1
C-H	[CH2]OC(=O)c1ccc(C(=O)OC)nn1 + [H] (hydrogen atom)	99.5
C-C	CO[C]=O + COC(=O)c1cc[c]nn1	101.0
C-O	C[O] (methoxy radical) + COC(=O)c1ccc([C]=O)nn1	101.4
C-H	COC(=O)c1[c]cc(C(=O)OC)nn1 + [H] (hydrogen atom)	113.9

COC(=O)c1ccc(C(C)(C)C)nn1:

bond	radicals formed	bond dissociation enthalpy (kcal/mol)
C-C	COC(=O)c1ccc([C](C)C)nn1 + [CH3] (methyl radical)	75.6
C-O	[CH3] (methyl radical) + CC(C)(C)c1ccc(C([O])=O)nn1	88.3
C-C	COC(=O)c1cc[c]nn1 + C[C](C)C (tert-butyl radical)	98.6
C-H	[CH2]OC(=O)c1ccc(C(C)(C)C)nn1 + [H] (hydrogen atom)	99.3
C-O	C[O] (methoxy radical) + CC(C)(C)c1ccc([C]=O)nn1	100.8
C-C	CO[C]=O + CC(C)(C)c1cc[c]nn1	101.5
C-H	[CH2]C(C)(C)c1ccc(C(=O)OC)nn1 + [H] (hydrogen atom)	102.4
C-H	COC(=O)c1c[c]c(C(C)(C)C)nn1 + [H] (hydrogen atom)	110.3
C-H	COC(=O)c1[c]cc(C(C)(C)C)nn1 + [H] (hydrogen atom)	112.9